Computed bond lengths and angles (gas phase, atoms numbered as in the SMILES, hydrogens last)

CC(=O)CNC(=S)NC(=O)O

| bond | length (Å) |
| --- | --- |
| C1-C2 | 1.502 |
| C2=O3 | 1.210 |
| C2-C4 | 1.514 |
| C4-N5 | 1.435 |
| N5-C6 | 1.329 |
| C6=S7 | 1.659 |
| C6-N8 | 1.394 |
| N8-C9 | 1.366 |
| C9=O10 | 1.208 |
| C9-O11 | 1.345 |

| angle | value (degrees) |
| --- | --- |
| C1-C2-O3 | 123.1 |
| C1-C2-C4 | 115.9 |
| O3-C2-C4 | 121.1 |
| C2-C4-N5 | 109.7 |
| C4-N5-C6 | 121.7 |
| N5-C6-S7 | 125.1 |
| N5-C6-N8 | 116.3 |
| S7-C6-N8 | 118.6 |
| C6-N8-C9 | 127.6 |
| N8-C9-O10 | 126.5 |
| N8-C9-O11 | 109.7 |
| O10-C9-O11 | 123.8 |

CC(=O)CNC(=S)NCC(=O)O

| bond | length (Å) |
| --- | --- |
| C1-C2 | 1.501 |
| C2=O3 | 1.212 |
| C2-C4 | 1.513 |
| C4-N5 | 1.432 |
| N5-C6 | 1.344 |
| C6=S7 | 1.664 |
| C6-N8 | 1.370 |
| N8-C9 | 1.436 |
| C9-C10 | 1.514 |
| C10=O11 | 1.201 |
| C10-O12 | 1.343 |

| angle | value (degrees) |
| --- | --- |
| C1-C2-O3 | 122.8 |
| C1-C2-C4 | 116.2 |
| O3-C2-C4 | 121.0 |
| C2-C4-N5 | 109.2 |
| C4-N5-C6 | 123.4 |
| N5-C6-S7 | 122.6 |
| N5-C6-N8 | 113.9 |
| S7-C6-N8 | 123.6 |
| C6-N8-C9 | 120.4 |
| N8-C9-C10 | 112.2 |
| C9-C10-O11 | 125.1 |
| C9-C10-O12 | 111.1 |
| O11-C10-O12 | 123.7 |

CC(=O)CNC(=S)NCN

| bond | length (Å) |
| --- | --- |
| C1-C2 | 1.503 |
| C2=O3 | 1.211 |
| C2-C4 | 1.511 |
| C4-N5 | 1.433 |
| N5-C6 | 1.342 |
| C6=S7 | 1.668 |
| C6-N8 | 1.368 |
| N8-C9 | 1.445 |
| C9-N10 | 1.455 |

| angle | value (degrees) |
| --- | --- |
| C1-C2-O3 | 122.7 |
| C1-C2-C4 | 115.8 |
| O3-C2-C4 | 121.5 |
| C2-C4-N5 | 110.0 |
| C4-N5-C6 | 121.9 |
| N5-C6-S7 | 124.0 |
| N5-C6-N8 | 115.0 |
| S7-C6-N8 | 121.0 |
| C6-N8-C9 | 123.2 |
| N8-C9-N10 | 110.1 |

CC(=O)CNC(=S)NCO

| bond | length (Å) |
| --- | --- |
| C1-C2 | 1.502 |
| C2=O3 | 1.211 |
| C2-C4 | 1.512 |
| C4-N5 | 1.435 |
| N5-C6 | 1.342 |
| C6=S7 | 1.666 |
| C6-N8 | 1.369 |
| N8-C9 | 1.438 |
| C9-O10 | 1.411 |

| angle | value (degrees) |
| --- | --- |
| C1-C2-O3 | 122.8 |
| C1-C2-C4 | 116.0 |
| O3-C2-C4 | 121.2 |
| C2-C4-N5 | 109.7 |
| C4-N5-C6 | 121.9 |
| N5-C6-S7 | 123.9 |
| N5-C6-N8 | 115.0 |
| S7-C6-N8 | 121.1 |
| C6-N8-C9 | 123.4 |
| N8-C9-O10 | 112.7 |

CC(=O)CNC(=S)NCc1ccccc1

| bond | length (Å) |
| --- | --- |
| C1-C2 | 1.502 |
| C2=O3 | 1.212 |
| C2-C4 | 1.512 |
| C4-N5 | 1.433 |
| N5-C6 | 1.346 |
| C6=S7 | 1.672 |
| C6-N8 | 1.354 |
| N8-C9 | 1.447 |
| C9-C10 | 1.514 |
| C10:C11 | 1.394 |
| C11:C12 | 1.389 |
| C12:C13 | 1.392 |
| C13:C14 | 1.389 |
| C14:C15 | 1.392 |
| C15:C10 | 1.392 |

| angle | value (degrees) |
| --- | --- |
| C1-C2-O3 | 122.7 |
| C1-C2-C4 | 116.1 |
| O3-C2-C4 | 121.2 |
| C2-C4-N5 | 109.3 |
| C4-N5-C6 | 122.6 |
| N5-C6-S7 | 123.1 |
| N5-C6-N8 | 115.7 |
| S7-C6-N8 | 121.2 |
| C6-N8-C9 | 125.2 |
| N8-C9-C10 | 114.0 |
| C9-C10-C11 | 120.6 |
| C9-C10-C15 | 120.1 |
| C11-C10-C15 | 119.3 |
| C10-C11-C12 | 120.3 |